# Proton affinities (computed, isolated molecules, 298.15 K, from a machine-learned potential, ±0.5 kcal/mol)

## N#CCC1CCC(O)CC1

ion formed,atom,proton affinity (kcal/mol)
[NH+]#CCC1CCC(O)CC1,N,194.1

## cyanomethylcyclohexane (N#CCC1CCCCC1)

ion formed,atom,proton affinity (kcal/mol)
[NH+]#CCC1CCCCC1,N,193.7

## N#Cc1ccc(C2CCC(C(=O)O)CC2)cc1

ion formed,atom,proton affinity (kcal/mol)
[NH+]#Cc1ccc(C2CCC(C(=O)O)CC2)cc1,N,198.8
N#Cc1ccc(C2CCC(C(O)=[OH+])CC2)cc1,O,191.9

## N#Cc1ccc(C2CCC(C(N)=O)CC2)cc1

ion formed,atom,proton affinity (kcal/mol)
N#Cc1ccc(C2CCC(C(N)=[OH+])CC2)cc1,O,209.7
[NH+]#Cc1ccc(C2CCC(C(N)=O)CC2)cc1,N,201.3

## NC(=O)C1CCC(Br)CC1

ion formed,atom,proton affinity (kcal/mol)
NC(=[OH+])C1CCC(Br)CC1,O,210.9

## NC(=O)C1CCC(CC(=O)O)CC1

ion formed,atom,proton affinity (kcal/mol)
NC(=[OH+])C1CCC(CC(=O)O)CC1,O,214.1

## NC(=O)C1CCC(N)CC1

ion formed,atom,proton affinity (kcal/mol)
NC(=[OH+])C1CCC(N)CC1,O,218.7

## carbamoylcyclohexane (NC(=O)C1CCCCC1)

ion formed,atom,proton affinity (kcal/mol)
NC(=[OH+])C1CCCCC1,O,214.0

## NC1CCC(Br)CC1

ion formed,atom,proton affinity (kcal/mol)
[NH3+]C1CCC(Br)CC1,N,220.4

## NC1CCC(c2ccc([N+](=O)[O-])cc2)CC1

ion formed,atom,proton affinity (kcal/mol)
[NH3+]C1CCC(c2ccc([N+](=O)[O-])cc2)CC1,N,218.2

## NC1CCC(c2ccccc2)CC1

ion formed,atom,proton affinity (kcal/mol)
[NH3+]C1CCC(c2ccccc2)CC1,N,223.1